Isomers, computed (gas phase, 298.15 K):

C17H20N2O3S (±0.3 kcal/mol):

{"isomer": "O=C(O[C@@H]1CC[C@H]2OCCCC[C@H]2C1)c1cccc2snnc12", "relative_enthalpy_kcal_per_mol": 0.0}
{"isomer": "O=C(O[C@@H]1CC[C@H]2OCCCC[C@@H]2C1)c1cccc2snnc12", "relative_enthalpy_kcal_per_mol": 0.7}
{"isomer": "O=C(O[C@@H]1CC[C@@H]2OCCCC[C@@H]2C1)c1cccc2snnc12", "relative_enthalpy_kcal_per_mol": 1.6}
{"isomer": "O=C(O[C@@H]1CC[C@@H]2OCCCC[C@H]2C1)c1cccc2snnc12", "relative_enthalpy_kcal_per_mol": 6.8}

C16H16O2 (±0.3 kcal/mol):

{"isomer": "C=C(CO/C=C\\c1ccco1)Cc1ccccc1", "relative_enthalpy_kcal_per_mol": 0.0}
{"isomer": "C=C(CO/C=C/c1ccco1)Cc1ccccc1", "relative_enthalpy_kcal_per_mol": 0.8}

C21H23NO2 (±1 kcal/mol):

{"isomer": "COC(=O)[C@@H]1C[C@H](/C=C/c2ccnc3ccccc23)[C@@H]2CCC[C@@H]21", "relative_enthalpy_kcal_per_mol": 0.0}
{"isomer": "C=C(c1ccccc1[C@@](N)(O)c1cccc(C#CO)c1)C(C)(C)C", "relative_enthalpy_kcal_per_mol": 59.8}

C9H9NO (±0.2 kcal/mol):

{"isomer": "CC(=O)/C=C/C=C/C=C\\C#N", "relative_enthalpy_kcal_per_mol": 0.0}
{"isomer": "CC(=O)/C=C/C=C/C=C/C#N", "relative_enthalpy_kcal_per_mol": 0.6}
{"isomer": "CC(=O)/C=C/C=C\\C=C/C#N", "relative_enthalpy_kcal_per_mol": 1.8}
{"isomer": "CC(=O)/C=C/C=C\\C=C\\C#N", "relative_enthalpy_kcal_per_mol": 2.3}